# Isomers (computed, isolated molecules, 298.15 K, machine-learned potential, ±0.2 kcal/mol)

## C16H16OS

isomer	relative enthalpy (kcal/mol)
C1=C[C@@H](c2cccs2)[C@H](Oc2ccccc2)CC1	0.0
C1=C[C@@H](c2cccs2)[C@@H](Oc2ccccc2)CC1	0.8

## C10H16

isomer	relative enthalpy (kcal/mol)
C=CC[C@@H]1CC[C@H](C=C)C1	0.0
C=CC[C@@H]1CC[C@@H](C=C)C1	0.3

## C13H14O

isomer	relative enthalpy (kcal/mol)
O=C(/C=C/c1ccccc1)CC1CC1	0.0
O=C(/C=C\c1ccccc1)CC1CC1	3.8